Computed enthalpies of isomers (gas phase, 298.15 K, ±0.3 kcal/mol):

C15H26N2O5:

isomer                                                          relative enthalpy (kcal/mol)
CC[C@@H](C)[C@@H]1CCC[C@@H](C(=O)O[C@]2([N+](=O)[O-])NCCCO2)C1  4.1
CC[C@@H](C)[C@H]1CCC[C@@H](C(=O)O[C@@]2([N+](=O)[O-])NCCCO2)C1  3.6
CC[C@@H](C)[C@H]1CCC[C@@H](C(=O)O[C@]2([N+](=O)[O-])NCCCO2)C1   2.2
CC[C@@H](C)[C@@H]1CCC[C@H](C(=O)O[C@]2([N+](=O)[O-])NCCCO2)C1   0.0

C10H18OP2S:

isomer                             relative enthalpy (kcal/mol)
CP(C)[C@H](O)[C@H](c1ccsc1)P(C)C   1.2
CP(C)[C@@H](O)[C@H](c1ccsc1)P(C)C  0.0